Computed geometry and vibrations (gas phase, Å, at the energy minimum)

O=C(/C=C\CC1CC1)CS, C8H12OS

22
O=C(/C=C\CC1CC1)CS
O 0.074 1.644 0.636
C -1.011 1.529 0.095
C -1.404 0.395 -0.769
C -0.568 -0.473 -1.357
C 0.922 -0.537 -1.243
C 1.349 -1.717 -0.397
C 2.638 -1.633 0.368
C 1.321 -1.578 1.097
C -2.075 2.582 0.324
S -3.306 1.959 1.503
H -2.467 0.305 -0.959
H -1.022 -1.235 -1.984
H 1.345 -0.645 -2.245
H 1.311 0.376 -0.801
H 1.090 -2.690 -0.794
H 3.235 -2.528 0.461
H 3.200 -0.715 0.288
H 1.033 -2.437 1.683
H 1.011 -0.621 1.488
H -1.611 3.490 0.697
H -2.630 2.792 -0.589
H -2.437 1.736 2.496

Frequencies (harmonic, cm-1): 23, 51, 66, 77, 150, 172, 221, 252, 297, 360, 403, 439, 451, 606, 716, 723, 785, 798, 804, 821, 846, 866, 911, 963, 987, 1013, 1022, 1038, 1057, 1083, 1127, 1138, 1162, 1206, 1226, 1234, 1255, 1264, 1295, 1320, 1419, 1456, 1466, 1473, 1486, 1518, 1674, 1738, 2702, 3035, 3078, 3124, 3139, 3144, 3148, 3154, 3156, 3176, 3231, 3244
Zero-point energy: 4.946 eV
Entropy at 298.15 K (vibrations below 60 cm^-1 counted as 60): 444.3 J/(mol K)
Rotational constants (GHz): 2.418, 0.504, 0.479

O=CC1CCNCC1, C6H11NO

19
O=CC1CCNCC1
O 0.189 2.294 2.235
C -0.344 2.106 1.169
C -0.005 0.988 0.222
C -1.271 0.204 -0.137
C -0.923 -0.924 -1.095
N 0.077 -1.785 -0.479
C 1.323 -1.070 -0.230
C 1.073 0.059 0.757
H -1.155 2.777 0.825
H 0.351 1.471 -0.699
H -2.016 0.864 -0.587
H -1.701 -0.224 0.771
H -0.569 -0.486 -2.042
H -1.809 -1.520 -1.314
H 0.250 -2.587 -1.069
H 1.747 -0.649 -1.157
H 2.049 -1.772 0.176
H 0.743 -0.360 1.708
H 1.991 0.614 0.946

Frequencies (harmonic, cm-1): 78, 150, 222, 254, 338, 369, 419, 458, 538, 691, 788, 797, 828, 898, 933, 940, 988, 1007, 1065, 1092, 1145, 1153, 1173, 1185, 1237, 1278, 1303, 1317, 1338, 1357, 1372, 1404, 1425, 1431, 1478, 1488, 1493, 1506, 1514, 1778, 2901, 2929, 2931, 2982, 3036, 3058, 3086, 3089, 3090, 3108, 3542
Zero-point energy: 4.586 eV
Entropy at 298.15 K (vibrations below 60 cm^-1 counted as 60): 356.7 J/(mol K)
Rotational constants (GHz): 4.178, 1.447, 1.161